Enthalpies of isomers, calculated (gas phase, 298.15 K)

**C12H23N3O5S (±0.3 kcal/mol)**

isomer	ΔH relative to the lowest isomer listed (kcal/mol)
NC[C@@H]1[C@@H]2CNCC[C@H]2CN[C@@]1(CO)S(=O)(=O)CC(=O)O	0.0
NC[C@@H]1[C@@H]2CNCC[C@H]2CN[C@]1(CO)S(=O)(=O)CC(=O)O	3.4
NC[C@@H]1[C@H]2CNCC[C@H]2CN[C@@]1(CO)S(=O)(=O)CC(=O)O	3.7
NC[C@@H]1[C@@H]2CNCC[C@@H]2CN[C@@]1(CO)S(=O)(=O)CC(=O)O	5.1

**C13H17N3O4S2 (±0.3 kcal/mol)**

isomer	ΔH relative to the lowest isomer listed (kcal/mol)
CS(=O)(=O)[C@@H](Cc1cccnc1)[C@@H]1O[C@@H]2CN(C(N)=O)[C@@H]2S1	0.0
CS(=O)(=O)[C@@H](Cc1cccnc1)[C@@H]1O[C@@H]2CN(C(N)=O)[C@H]2S1	31.3
CS(=O)(=O)[C@@H](Cc1cccnc1)[C@@H]1O[C@H]2CN(C(N)=O)[C@@H]2S1	33.2
CS(=O)(=O)[C@@H](Cc1cccnc1)[C@H]1O[C@@H]2CN(C(N)=O)[C@H]2S1	33.7

**C15H18O (±0.7 kcal/mol)**

isomer	ΔH relative to the lowest isomer listed (kcal/mol)
C=CC[C@@H]1CC[C@@H](Cc2ccccc2)C1=O	0.0
O=C1[C@@H](c2ccccc2)CC[C@@H]1C1CCC1	6.5
O=C1[C@@H](Cc2ccccc2)CC[C@H]1C1CC1	6.5
Cc1ccc([C@@H]2CC[C@@H](C3CC3)C2=O)cc1	7.1
O=C(/C=C/CCc1ccccc1)CC1CC1	22.3

**C12H20O3S2 (±0.3 kcal/mol)**

isomer	ΔH relative to the lowest isomer listed (kcal/mol)
C=C[C@@H]1CCCO[C@@H](C(=O)OC)C1(SC)SC	0.0
C=C[C@@H]1CCCO[C@H](C(=O)OC)C1(SC)SC	0.6

**C5H6N2O5 (±0.2 kcal/mol)**

isomer	ΔH relative to the lowest isomer listed (kcal/mol)
CC(=O)O[C@@H]1NC(=O)[C@H]1[N+](=O)[O-]	0.0
CC(=O)O[C@@H]1NC(=O)[C@@H]1[N+](=O)[O-]	1.7

**C7H9FO3 (±0.2 kcal/mol)**

isomer	ΔH relative to the lowest isomer listed (kcal/mol)
COC(=O)C/C=C\C(=O)CF	0.0
COC(=O)C/C=C/C(=O)CF	0.1

**C5H8N2O2 (±0.19 kcal/mol)**

isomer	ΔH relative to the lowest isomer listed (kcal/mol)
C[C@@H]1C(=O)N[C@H]1C(N)=O	0.0
C[C@@H]1C(=O)N[C@@H]1C(N)=O	0.2

**C8H13NO (±0.2 kcal/mol)**

isomer	ΔH relative to the lowest isomer listed (kcal/mol)
C=C(C)/C=C/CNC(C)=O	0.0
C=C(C)/C=C\CNC(C)=O	3.8